# Geometry of COCC(=O)/N=C/S(C)(=O)=O, C5H9NO4S (computed, gas phase, Å, at the energy minimum)

Rotational constants (GHz): 2.528, 0.387, 0.381

20
C5H9NO4S
C 1.6827 3.1197 -1.1227
O 1.9330 1.8973 -1.7944
C 0.9879 0.9223 -1.5075
C 1.1125 0.3307 -0.1193
O 1.9685 0.5893 0.6803
N 0.0905 -0.6512 0.1204
C -0.4385 -0.6111 1.2673
S -1.7091 -1.7674 1.7283
C -1.7907 -2.8790 0.3684
O -1.2216 -2.4610 2.8804
O -2.9236 -1.0128 1.7962
H 0.6910 3.5025 -1.3804
H 1.7608 3.0015 -0.0418
H 2.4366 3.8224 -1.4617
H 1.1178 0.1027 -2.2153
H -0.0415 1.2890 -1.6237
H -0.1905 0.1025 2.0563
H -2.0380 -2.3278 -0.5326
H -2.5861 -3.5737 0.6299
H -0.8416 -3.3961 0.2718